Calculated enthalpies of isomers (gas phase, 298.15 K)

C15H13BN2O4 (±0.04 eV)

isomer: ΔH relative to the lowest isomer listed (eV)
OB(O)[C@]1(Oc2cccc3ncc4cnccc4c23)CCO1: 0.000
C#Cc1ccc(B(OCc2ccncc2)OC(=O)O)c(C)n1: 0.956
O/N=C/c1c(Cc2ccc3cnoc3c2)cccc1B(O)O: 1.560

C6H7BN8O6S (±0.014 eV)

CO/C(=N/OB(O)O)c1noc(NC(=O)Nc2nnsn2)n1: 0.000
CO/C(=N\OB(O)O)c1noc(NC(=O)Nc2nnsn2)n1: 0.126

C3H10O2Si (±0.007 eV)

C[C@H](O)[C@@H](O)[SiH3]: 0.000
C[C@H](O)[C@H](O)[SiH3]: 0.017

C14H12N2O (±0.012 eV)

C=C[C@H](CC#N)O/C=C\c1ccc(C#N)cc1: 0.000
C=C[C@H](CC#N)O/C=C/c1ccc(C#N)cc1: 0.035

C8H11BrN2O4S (±0.03 eV)

NS(=O)(=O)c1ccc(Br)c(CCO)c1NO: 0.000
CCO[C@H]1c2nnsc2OC[C@H](O)[C@@]1(O)Br: 0.115

C6H5F3O (±0.009 eV)

C=C/C=C/C(=O)C(F)(F)F: 0.000
C=C/C=C\C(=O)C(F)(F)F: 0.073